Calculated positions (Å), a relaxed molecule. Atoms in the order of the SMILES, hydrogens last

| atom | x (Å) | y (Å) | z (Å) |
| --- | --- | --- | --- |
| C1 | -0.824 | 2.333 | 0.650 |
| Si2 | 0.383 | 1.055 | 0.039 |
| C3 | 1.051 | 1.493 | -1.643 |
| C4 | 1.810 | 0.913 | 1.238 |
| N5 | -0.462 | -0.450 | -0.116 |
| C6 | -1.442 | -0.928 | 0.759 |
| C7 | -1.703 | -2.234 | 0.615 |
| C8 | -0.879 | -2.768 | -0.533 |
| C9 | 0.158 | -1.647 | -0.721 |
| H10 | -0.341 | 3.311 | 0.690 |
| H11 | -1.184 | 2.107 | 1.654 |
| H12 | -1.688 | 2.412 | -0.011 |
| H13 | 0.248 | 1.595 | -2.373 |
| H14 | 1.741 | 0.729 | -2.005 |
| H15 | 1.600 | 2.437 | -1.607 |
| H16 | 1.458 | 0.639 | 2.234 |
| H17 | 2.521 | 0.152 | 0.917 |
| H18 | 2.353 | 1.856 | 1.325 |
| H19 | -1.924 | -0.241 | 1.438 |
| H20 | -2.462 | -2.780 | 1.148 |
| H21 | -1.498 | -2.894 | -1.426 |
| H22 | -0.400 | -3.722 | -0.326 |
| H23 | 0.408 | -1.467 | -1.765 |
| H24 | 1.078 | -1.901 | -0.183 |

Bonds of each atom but hydrogen, with their lengths:
C1: Si2 1.861, H10 1.092, H11 1.090, H12 1.091
Si2: C1 1.861, C3 1.862, C4 1.869, N5 1.733
C3: Si2 1.862, H13 1.090, H14 1.091, H15 1.093
C4: Si2 1.869, H16 1.091, H17 1.090, H18 1.092
N5: Si2 1.733, C6 1.398, C9 1.478
C6: N5 1.398, C7 1.340, H19 1.080
C7: C6 1.340, C8 1.511, H20 1.076
C8: C7 1.511, C9 1.539, H21 1.094, H22 1.087
C9: N5 1.478, C8 1.539, H23 1.089, H24 1.096

Double bond: C6=C7

SMILES: C[Si](C)(C)N1C=CCC1